## Conformers (computed, gas phase, atoms numbered as in the SMILES, hydrogens last, ±0.4 kJ/mol)

### C#C[C@H]1[C@H](Cl)NCC[C@@]1(O)F

conformer: shape | energy above the lowest (kJ/mol)
1: C8-C9-O10-H20 -174°; C2 on C3 equatorial; Cl5 on C4 equatorial; O10 on C9 equatorial; F11 on C9 axial | 0.00
2: C8-C9-O10-H20 -174°; C2 on C3 equatorial; Cl5 on C4 equatorial; O10 on C9 equatorial; F11 on C9 axial | 3.36
3: C8-C9-O10-H20 -160°; C2 on C3 axial; Cl5 on C4 axial; O10 on C9 axial; F11 on C9 equatorial | 14.15
4: C8-C9-O10-H20 51°; C2 on C3 axial; Cl5 on C4 axial; O10 on C9 axial; F11 on C9 equatorial | 19.21

### C#C[C@H]1[C@@H](Cl)NCC[C@]1(O)F

1: C8-C9-O10-H20 163°; C2 on C3 equatorial; Cl5 on C4 axial; O10 on C9 axial; F11 on C9 equatorial | 0.00
2: C8-C9-O10-H20 -46°; C2 on C3 axial; Cl5 on C4 equatorial; O10 on C9 equatorial; F11 on C9 axial | 19.72
3: C8-C9-O10-H20 164°; C2 on C3 equatorial; Cl5 on C4 axial; O10 on C9 axial; F11 on C9 equatorial | 21.60
4: C8-C9-O10-H20 165° | 24.39
5: C8-C9-O10-H20 92°; C2 on C3 axial; Cl5 on C4 equatorial; O10 on C9 equatorial; F11 on C9 axial | 24.57

### C#C[C@H]1[C@@H](Cl)NCC[C@@]1(O)F

1: C8-C9-O10-H20 -176°; C2 on C3 equatorial; Cl5 on C4 axial; O10 on C9 equatorial; F11 on C9 axial | 0.00
2: C8-C9-O10-H20 55°; C2 on C3 axial; Cl5 on C4 equatorial; O10 on C9 axial; F11 on C9 equatorial | 14.68
3: C8-C9-O10-H20 53°; C2 on C3 axial; Cl5 on C4 equatorial; O10 on C9 axial; F11 on C9 equatorial | 20.20
4: C8-C9-O10-H20 -177°; C2 on C3 equatorial; Cl5 on C4 axial; O10 on C9 equatorial; F11 on C9 axial | 21.38

### C#C[C@H]1[C@H](N(C)C)[C@H](OC)S[C@H]1N(C)c1coc(CC)c1

1: C3-C4-N5-C6 -179°; C4-C8-O9-C10 174°; S11-C12-N13-C14 65°; C12-N13-C15-C16 -151°; O17-C18-C19-C20 -64° | 0.00
2: C3-C4-N5-C6 -36°; C4-C8-O9-C10 172°; S11-C12-N13-C14 -69°; C12-N13-C15-C16 -85°; O17-C18-C19-C20 63° | 1.53
3: C3-C4-N5-C6 -178°; C4-C8-O9-C10 174°; S11-C12-N13-C14 64°; C12-N13-C15-C16 3°; O17-C18-C19-C20 -65° | 4.10
4: C3-C4-N5-C6 -162°; C4-C8-O9-C10 172°; S11-C12-N13-C14 64°; C12-N13-C15-C16 10°; O17-C18-C19-C20 -63° | 13.49

### C#C[C@H]1[C@H](N(C)C)[C@@H](OC)S[C@@H]1N(C)c1coc(CC)c1

1: C3-C4-N5-C6 -59°; C4-C8-O9-C10 -172°; S11-C12-N13-C14 -54°; C12-N13-C15-C16 -140°; O17-C18-C19-C20 179° | 0.00
2: C3-C4-N5-C6 -66°; C4-C8-O9-C10 -170°; S11-C12-N13-C14 -68°; C12-N13-C15-C16 -4°; O17-C18-C19-C20 180° | 0.94
3: C3-C4-N5-C6 -74°; C4-C8-O9-C10 59°; S11-C12-N13-C14 -56°; C12-N13-C15-C16 -137°; O17-C18-C19-C20 -63° | 10.00
4: C3-C4-N5-C6 -42°; C4-C8-O9-C10 52°; S11-C12-N13-C14 -57°; C12-N13-C15-C16 -138°; O17-C18-C19-C20 -64° | 10.65

### C#C[C@H]1[C@H](N(C)CC)[C@]1(Br)CCN

1: C3-C4-N5-C6 79°; C4-N5-C7-C8 168°; C4-C9-C11-C12 -155°; C9-C11-C12-N13 58°; C11-C12-N13-H29 -63° | 0.00
2: C3-C4-N5-C6 -157°; C4-N5-C7-C8 -170°; C4-C9-C11-C12 -155°; C9-C11-C12-N13 58°; C11-C12-N13-H29 -63° | 0.28
3: C3-C4-N5-C6 80°; C4-N5-C7-C8 168°; C4-C9-C11-C12 -145°; C9-C11-C12-N13 177°; C11-C12-N13-H29 68° | 1.18
4: C3-C4-N5-C6 79°; C4-N5-C7-C8 168°; C4-C9-C11-C12 -146°; C9-C11-C12-N13 72°; C11-C12-N13-H29 77° | 2.70
5: C3-C4-N5-C6 69°; C4-N5-C7-C8 62°; C4-C9-C11-C12 -132°; C9-C11-C12-N13 -64°; C11-C12-N13-H29 62° | 4.57